Deprotonation enthalpies, computed (gas phase, 298.15 K, ±0.03 eV):

COc1cc(C(C)=O)cc(C(F)(F)F)c1:

ion formed: atom, deprotonation enthalpy (eV)
[CH2-]C(=O)c1cc(OC)cc(C(F)(F)F)c1: C, 15.405

CC(=O)OC(CC(C)(C)C)C(C)(C)C:

[CH2-]C(=O)OC(CC(C)(C)C)C(C)(C)C: C, 15.922